## Electron affinities of radicals, computed (isolated molecules, 298.15 K, ±0.5 kcal/mol)

radical: anion; electron affinity (kcal/mol)
CC(C)(C)[CH]C(=O)OCCl: CC(C)(C)[CH-]C(=O)OCCl; 47.9